Calculated conformers of NCCOCOCB(O)O (isolated molecules, atoms numbered as in the SMILES, hydrogens last, machine-learned potential, ±0.1 kcal/mol)

conformer: shape, energy above the lowest (kcal/mol)
- 1: H11-N1-C2-C3 53°; N1-C2-C3-O4 49°; C2-C3-O4-C5 51°; C3-O4-C5-O6 60°; O4-C5-O6-C7 65°; hydrogen bond O10-H···O6 2.15 Å, 0.00
- 2: H11-N1-C2-C3 72°; N1-C2-C3-O4 -175°; C2-C3-O4-C5 -72°; C3-O4-C5-O6 -155°; O4-C5-O6-C7 67°; hydrogen bond O10-H···O6 2.15 Å, 4.50
- 3: H11-N1-C2-C3 -62°; N1-C2-C3-O4 -62°; C2-C3-O4-C5 -175°; C3-O4-C5-O6 -70°; O4-C5-O6-C7 174°; hydrogen bond O10-H···O6 2.25 Å, 4.72
- 4: H11-N1-C2-C3 -59°; N1-C2-C3-O4 -178°; C2-C3-O4-C5 -88°; C3-O4-C5-O6 169°; O4-C5-O6-C7 177°; hydrogen bond O10-H···O6 2.14 Å, 5.01